Bonds broken and formed (computed, gas phase, 298.15 K, bond dissociation enthalpies in kJ/mol, ±2 kJ/mol)

CC(=O)c1cnccc1N(C)C + hydrogen fluoride, F -> fluoromethane, CF + CN(C)c1ccncc1C=O: ΔH 77.4 kJ/mol
  broken: C-C in CC(=O)c1cnccc1N(C)C 344.2, F-H in hydrogen fluoride, F 570.3
  formed: C-F in fluoromethane, CF 461.5, C-H in CN(C)c1ccncc1C=O 375.6

CC(C)(C)c1ccncc1C=O + chlorine, ClCl -> hydrogen chloride, Cl + CC(C)(C)c1ccnc(Cl)c1C=O: ΔH -118.2 kJ/mol
  broken: H-C in CC(C)(C)c1ccncc1C=O 444.0, Cl-Cl in chlorine, ClCl 242.0
  formed: H-Cl in hydrogen chloride, Cl 431.1, C-Cl in CC(C)(C)c1ccnc(Cl)c1C=O 373.1